**Enthalpies of isomers, computed (gas phase, 298.15 K)**

C13H17N3S (±0.03 eV)

isomer,ΔH relative to the lowest isomer listed (eV)
c1cc(NC2CCCCCC2)c2snnc2c1,0.000
C[C@@H]1C[C@H](/N=N/c2ccccc2)[C@@H]2SCN[C@H]21,1.031

C11H13FN6OS (±0.013 eV)

isomer,ΔH relative to the lowest isomer listed (eV)
N#C[C@@H]1CC[C@](F)(N[C@@H](S)c2ccnnn2)[C@H]1C(N)=O,0.000
N#C[C@@H]1CC[C@@](F)(N[C@@H](S)c2ccnnn2)[C@H]1C(N)=O,0.007
N#C[C@@H]1CC[C@@](F)(N[C@H](S)c2ccnnn2)[C@H]1C(N)=O,0.024
N#C[C@@H]1CC[C@@](F)(N[C@@H](S)c2ccnnn2)[C@@H]1C(N)=O,0.128

C13H18N2O2S (±0.012 eV)

isomer,ΔH relative to the lowest isomer listed (eV)
CCO[C@@H]1CSC[C@H]1C(=O)Nc1cccnc1C,0.000
CCO[C@@H]1CSC[C@@H]1C(=O)Nc1cccnc1C,0.026

C10H9NO4 (±0.011 eV)

isomer,ΔH relative to the lowest isomer listed (eV)
O=C/C=N/OC(=O)COc1ccccc1,0.000
O=C/C=N\OC(=O)COc1ccccc1,0.089

C5H11O2P (±0.016 eV)

isomer,ΔH relative to the lowest isomer listed (eV)
CP(C)(=O)/C=C\CO,0.000
COC(=O)CP(C)C,0.486
CP(C)(=O)C[C@@H]1CO1,0.531
CO[P@@H]CCC(C)=O,0.978
COC[P@@](C)[C@@H]1CO1,2.924

C5H6FNO3 (±0.02 eV)

isomer,ΔH relative to the lowest isomer listed (eV)
NC(=O)[C@@H]1C(=O)OC[C@H]1F,0.000
N#C[C@@](O)(CCF)C(=O)O,0.882
CC(=O)OC[C@@](O)(F)C#N,0.907
COC(=O)C[C@@](O)(F)C#N,0.935
O=C[C@@H](/C=C\[N+](=O)[O-])CF,4.628
C=C(CO/C=C\F)[N+](=O)[O-],5.476

C9H9N3S (±0.02 eV)

isomer,ΔH relative to the lowest isomer listed (eV)
CNC(=S)Nc1ccc(C#N)cc1,0.000
N#CCNC(=S)Nc1ccccc1,0.166
Nc1ccc(-c2cc(S)[nH]n2)cc1,0.174
CSc1cc(-c2ccncc2)n[nH]1,0.534
C#CNC(=S)Nc1ccc(N)cc1,1.654

C20H20O (±0.04 eV)

isomer,ΔH relative to the lowest isomer listed (eV)
c1ccc2c(c1)ccc1c(OC3CCCCC3)cccc12,0.000
CC(C)c1cccc([C@@H](O)c2cccc3ccccc23)c1,0.289